Computed positions (Å) and forces (eV/Å, ±0.009), a distorted molecule. Atoms in the order of the SMILES, hydrogens last

CC#C[C@H]1CC[C@@H](c2cccs2)C1

Energy above the relaxed shape: 0.399 eV

27
positions, forces
C -3.429 -1.822 -0.029 0.033 0.594 -1.182
C -2.742 -0.526 -0.045 -0.352 -1.105 -0.151
C -2.130 0.503 -0.088 0.881 1.336 -0.271
C -1.302 1.744 -0.133 -0.940 -0.924 0.401
C -0.813 2.054 1.269 0.994 0.700 0.400
C 0.334 1.064 1.476 -0.872 -1.261 -2.112
C 1.085 1.019 0.060 -2.236 0.612 1.214
C 1.654 -0.292 -0.285 1.027 0.854 0.381
C 2.964 -0.569 -0.491 1.883 -0.105 -0.477
C 3.253 -1.943 -0.805 -0.973 1.263 0.341
C 2.107 -2.668 -0.802 -0.027 0.481 0.332
S 0.764 -1.686 -0.362 -1.432 -1.965 -0.495
C -0.027 1.561 -0.922 0.823 -1.852 0.076
H -3.241 -2.414 -0.938 0.209 0.291 0.365
H -3.155 -2.379 0.825 0.344 -0.669 0.855
H -4.488 -1.664 -0.003 -0.662 0.077 0.125
H -1.896 2.544 -0.547 -0.265 0.271 -0.090
H -0.412 3.087 1.274 -0.158 -0.385 0.058
H -1.563 1.982 2.046 -0.250 -0.015 0.005
H -0.086 0.055 1.672 0.161 0.520 -0.084
H 1.004 1.278 2.244 1.016 0.548 1.313
H 1.863 1.744 0.123 0.783 0.411 -0.141
H 3.757 0.178 -0.453 -0.361 -0.064 0.009
H 4.217 -2.329 -1.011 0.658 -0.248 -0.171
H 2.027 -3.702 -1.004 -0.363 -0.730 -0.064
H -0.131 0.834 -1.728 -0.193 0.217 -0.124
H 0.306 2.473 -1.330 0.273 1.150 -0.518